## Computed reaction energies (isolated molecules, 298.15 K, ±2 kJ/mol)

reaction	reaction enthalpy (kJ/mol)	ΔG (kJ/mol)	log10 K
CN(C)COCO + Cl (hydrogen chloride) ⇌ CN(C)COCCl + O (water)	-1.4	-7.4	1.3
CN(CCl)COCCl + Cl (hydrogen chloride) ⇌ CN(C)COCCl + ClCl (chlorine)	132.2	129.9	-22.8
CN(CCl)COCF + Cl (hydrogen chloride) ⇌ CN(C)COCF + ClCl (chlorine)	135.0	133.2	-23.3
CN(C)C(Cl)OCF + Cl (hydrogen chloride) ⇌ CN(C)COCF + ClCl (chlorine)	148.4	145.9	-25.6